Distorted molecules: computed positions (bohr), displacements from the relaxed shape (bohr), forces (hartree/bohr, ±0.00018) and work on the way back, half of force times distance (hartree); atoms in the order of the SMILES, hydrogens last

CC(=O)O/C(C)=C\C(F)F

| atom | x (bohr) | y (bohr) | z (bohr) | dx (bohr) | dy (bohr) | dz (bohr) | Fx (hartree/bohr) | Fy (hartree/bohr) | Fz (hartree/bohr) | work (hartree) |
| --- | --- | --- | --- | --- | --- | --- | --- | --- | --- | --- |
| C1 | 1.432 | 4.379 | -2.101 | 0.290 | -0.391 | -0.022 | -0.0514 | 0.1152 | -0.0497 | 0.0294 |
| C2 | -0.017 | 2.822 | -0.473 | 0.253 | -0.114 | -0.018 | -0.1008 | -0.0179 | 0.0841 | 0.0125 |
| O3 | -2.192 | 3.198 | 0.586 | 0.095 | -0.074 | 0.067 | 0.0897 | -0.0115 | -0.0536 | -0.0029 |
| O4 | 1.312 | 0.698 | 0.046 | 0.253 | -0.038 | 0.281 | -0.0382 | -0.0163 | -0.0150 | 0.0066 |
| C5 | -0.246 | -1.208 | 1.379 | -0.296 | -0.090 | 0.026 | 0.0807 | 0.0475 | 0.0477 | 0.0135 |
| C6 | 0.254 | -0.382 | 4.371 | 0.155 | 0.122 | 0.274 | -0.0576 | -0.0055 | -0.0233 | 0.0080 |
| C7 | -0.691 | -3.389 | 0.219 | -0.023 | -0.084 | -0.128 | 0.0113 | -0.0153 | 0.0760 | 0.0044 |
| C8 | -0.212 | -3.926 | -2.424 | 0.413 | -0.072 | -0.024 | -0.1348 | 0.0507 | 0.0311 | 0.0300 |
| F9 | 0.827 | -5.994 | -2.790 | -0.076 | -0.119 | 0.076 | 0.0635 | -0.0521 | -0.0294 | 0.0004 |
| F10 | -3.079 | -4.782 | -2.975 | -0.103 | -0.255 | 0.227 | 0.0419 | 0.0259 | -0.0110 | 0.0067 |
| H11 | 2.919 | 5.334 | -1.139 | -0.083 | 0.214 | 0.136 | 0.0340 | -0.0172 | -0.0075 | 0.0038 |
| H12 | 1.242 | 3.761 | -4.176 | -0.172 | -0.200 | -0.225 | 0.0214 | 0.0140 | 0.0357 | 0.0073 |
| H13 | 0.319 | 6.945 | -2.021 | 0.236 | 0.428 | 0.194 | 0.0151 | -0.0765 | -0.0092 | 0.0155 |
| H14 | -1.341 | 1.191 | 4.686 | -0.208 | 0.099 | 0.189 | 0.0445 | -0.0317 | -0.0023 | 0.0064 |
| H15 | -0.366 | -2.077 | 5.452 | 0.151 | 0.048 | 0.255 | 0.0090 | 0.0145 | -0.0001 | -0.0010 |
| H16 | 2.279 | 0.246 | 4.916 | 0.262 | 0.250 | 0.257 | -0.0376 | -0.0119 | -0.0212 | 0.0091 |
| H17 | -1.123 | -4.947 | 1.684 | 0.193 | -0.139 | 0.117 | -0.0007 | 0.0207 | -0.0371 | 0.0037 |
| H18 | 0.079 | -2.059 | -3.378 | 0.053 | 0.227 | 0.176 | 0.0099 | -0.0327 | -0.0153 | 0.0048 |

Sum of the work: 0.1581 hartree. Energy above the relaxed shape: 0.1878 hartree

COC=C=CCc1ccc(C)cc1

| atom | x (bohr) | y (bohr) | z (bohr) | dx (bohr) | dy (bohr) | dz (bohr) | Fx (hartree/bohr) | Fy (hartree/bohr) | Fz (hartree/bohr) | work (hartree) |
| --- | --- | --- | --- | --- | --- | --- | --- | --- | --- | --- |
| C1 | -1.086 | -4.910 | 4.566 | 0.000 | 0.000 | 0.000 | -0.0480 | -0.0249 | -0.0403 | 0.0000 |
| O2 | -0.114 | -4.970 | 6.881 | -0.395 | -0.332 | 0.028 | 0.1136 | 0.0779 | 0.0410 | 0.0348 |
| C3 | 2.245 | -2.977 | 6.712 | 0.000 | 0.000 | 0.000 | -0.0333 | -0.0317 | 0.0119 | 0.0000 |
| C4 | 2.925 | -1.682 | 4.709 | 0.000 | 0.000 | 0.000 | -0.0137 | -0.0154 | 0.0111 | 0.0000 |
| C5 | 3.615 | -0.350 | 2.741 | 0.000 | 0.000 | 0.000 | -0.0001 | 0.0021 | -0.0041 | 0.0000 |
| C6 | 2.565 | 2.226 | 2.095 | 0.000 | 0.000 | 0.000 | 0.0002 | -0.0005 | 0.0015 | 0.0000 |
| C7 | 0.995 | 2.110 | -0.279 | 0.000 | 0.000 | 0.000 | -0.0008 | -0.0005 | -0.0008 | 0.0000 |
| C8 | 2.094 | 2.382 | -2.654 | 0.000 | 0.000 | 0.000 | 0.0005 | -0.0003 | 0.0003 | 0.0000 |
| C9 | 0.650 | 2.164 | -4.840 | 0.000 | 0.000 | 0.000 | -0.0002 | 0.0001 | 0.0002 | 0.0000 |
| C10 | -1.935 | 1.677 | -4.715 | 0.000 | 0.000 | 0.000 | 0.0002 | 0.0002 | 0.0000 | 0.0000 |
| C11 | -3.510 | 1.500 | -7.070 | 0.000 | 0.000 | 0.000 | -0.0002 | 0.0001 | -0.0001 | 0.0000 |
| C12 | -3.032 | 1.409 | -2.332 | 0.000 | 0.000 | 0.000 | 0.0001 | 0.0001 | 0.0000 | 0.0000 |
| C13 | -1.591 | 1.618 | -0.149 | 0.000 | 0.000 | 0.000 | 0.0001 | 0.0001 | 0.0001 | 0.0000 |
| H14 | -2.568 | -6.275 | 4.938 | 0.000 | 0.000 | 0.000 | -0.0153 | -0.0038 | -0.0237 | 0.0000 |
| H15 | 0.144 | -5.586 | 3.056 | 0.000 | 0.000 | 0.000 | 0.0032 | -0.0006 | -0.0002 | 0.0000 |
| H16 | -1.905 | -3.108 | 3.987 | 0.000 | 0.000 | 0.000 | 0.0000 | 0.0034 | 0.0008 | 0.0000 |
| H17 | 3.238 | -2.835 | 8.492 | 0.000 | 0.000 | 0.000 | -0.0060 | -0.0052 | 0.0006 | 0.0000 |
| H18 | 4.971 | -1.131 | 1.412 | 0.000 | 0.000 | 0.000 | -0.0004 | -0.0006 | 0.0013 | 0.0000 |
| H19 | 1.426 | 2.902 | 3.669 | 0.000 | 0.000 | 0.000 | -0.0001 | 0.0002 | 0.0001 | 0.0000 |
| H20 | 4.128 | 3.545 | 1.827 | 0.000 | 0.000 | 0.000 | 0.0001 | -0.0004 | 0.0002 | 0.0000 |
| H21 | 4.100 | 2.764 | -2.800 | 0.000 | 0.000 | 0.000 | -0.0001 | 0.0001 | -0.0001 | 0.0000 |
| H22 | 1.544 | 2.378 | -6.666 | 0.000 | 0.000 | 0.000 | 0.0001 | 0.0000 | -0.0002 | 0.0000 |
| H23 | -2.348 | 1.056 | -8.708 | 0.000 | 0.000 | 0.000 | 0.0000 | 0.0001 | 0.0000 | 0.0000 |
| H24 | -4.474 | 3.284 | -7.448 | 0.000 | 0.000 | 0.000 | 0.0002 | -0.0002 | 0.0001 | 0.0000 |
| H25 | -4.952 | 0.044 | -6.888 | 0.000 | 0.000 | 0.000 | 0.0000 | -0.0001 | 0.0000 | 0.0000 |
| H26 | -5.038 | 1.032 | -2.188 | 0.000 | 0.000 | 0.000 | 0.0001 | 0.0000 | 0.0001 | 0.0000 |
| H27 | -2.481 | 1.401 | 1.680 | 0.000 | 0.000 | 0.000 | -0.0001 | -0.0002 | 0.0002 | 0.0000 |

Sum of the work: 0.0348 hartree. Energy above the relaxed shape: 0.0430 hartree

C=C(C)[C@H]1CC[C@H](c2ccccc2)C1

| atom | x (bohr) | y (bohr) | z (bohr) | dx (bohr) | dy (bohr) | dz (bohr) | Fx (hartree/bohr) | Fy (hartree/bohr) | Fz (hartree/bohr) | work (hartree) |
| --- | --- | --- | --- | --- | --- | --- | --- | --- | --- | --- |
| C1 | 2.472 | -4.149 | 6.108 | 0.064 | 0.001 | 0.013 | -0.0408 | 0.0169 | -0.0114 | 0.0014 |
| C2 | 2.666 | -3.420 | 3.663 | -0.051 | 0.054 | -0.020 | 0.0295 | -0.0233 | 0.0267 | 0.0016 |
| C3 | 5.109 | -3.922 | 2.316 | -0.045 | 0.031 | 0.004 | 0.0168 | -0.0131 | -0.0110 | 0.0006 |
| C4 | 0.704 | -2.214 | 2.159 | 0.014 | -0.003 | 0.009 | -0.0187 | 0.0255 | -0.0089 | 0.0002 |
| C5 | -1.834 | -1.646 | 3.410 | -0.006 | 0.018 | -0.032 | 0.0060 | -0.0180 | -0.0065 | 0.0001 |
| C6 | -3.123 | -0.006 | 1.497 | 0.022 | -0.045 | -0.029 | -0.0285 | 0.0237 | 0.0093 | 0.0010 |
| C7 | -1.040 | 1.826 | 0.551 | 0.003 | 0.000 | -0.005 | -0.0073 | 0.0235 | 0.0093 | 0.0000 |
| C8 | -1.463 | 2.533 | -2.192 | -0.078 | -0.020 | -0.020 | 0.0126 | 0.0084 | 0.0130 | 0.0007 |
| C9 | -1.155 | 0.712 | -4.069 | -0.056 | -0.047 | 0.021 | 0.0017 | 0.0134 | 0.0018 | 0.0003 |
| C10 | -1.430 | 1.430 | -6.553 | 0.017 | 0.023 | 0.056 | -0.0057 | -0.0309 | -0.0384 | 0.0015 |
| C11 | -2.171 | 3.849 | -7.240 | -0.078 | -0.024 | 0.021 | 0.0079 | 0.0081 | -0.0088 | 0.0005 |
| C12 | -2.394 | 5.680 | -5.382 | -0.014 | 0.006 | -0.007 | -0.0039 | 0.0221 | -0.0016 | -0.0001 |
| C13 | -1.971 | 5.045 | -2.860 | 0.054 | 0.031 | -0.007 | -0.0139 | -0.0079 | 0.0047 | 0.0005 |
| C14 | 1.486 | 0.436 | 1.081 | 0.024 | 0.032 | -0.043 | -0.0217 | -0.0091 | 0.0249 | 0.0009 |
| H15 | 3.938 | -5.118 | 7.102 | 0.017 | -0.059 | -0.022 | 0.0073 | -0.0016 | 0.0023 | -0.0001 |
| H16 | 0.638 | -3.806 | 7.116 | -0.019 | 0.024 | 0.023 | 0.0223 | -0.0054 | -0.0078 | 0.0004 |
| H17 | 6.497 | -4.947 | 3.490 | 0.005 | 0.028 | -0.003 | -0.0095 | 0.0041 | -0.0019 | 0.0000 |
| H18 | 4.870 | -5.076 | 0.573 | 0.054 | -0.019 | -0.028 | -0.0033 | 0.0071 | 0.0100 | 0.0003 |
| H19 | 6.072 | -2.204 | 1.703 | 0.042 | -0.021 | -0.016 | -0.0038 | 0.0030 | 0.0003 | 0.0001 |
| H20 | 0.237 | -3.368 | 0.539 | -0.062 | 0.066 | 0.019 | 0.0033 | -0.0097 | -0.0081 | 0.0005 |
| H21 | -2.870 | -3.350 | 3.913 | 0.026 | 0.016 | 0.022 | -0.0015 | -0.0017 | -0.0022 | 0.0001 |
| H22 | -1.525 | -0.638 | 5.113 | -0.030 | -0.005 | -0.088 | 0.0034 | 0.0131 | 0.0188 | 0.0009 |
| H23 | -4.774 | 1.072 | 2.356 | -0.028 | -0.004 | 0.058 | 0.0192 | -0.0128 | -0.0128 | 0.0006 |
| H24 | -3.898 | -1.126 | -0.066 | -0.049 | -0.021 | -0.025 | 0.0038 | 0.0020 | 0.0018 | 0.0001 |
| H25 | -1.093 | 3.660 | 1.722 | -0.004 | 0.102 | 0.048 | -0.0005 | -0.0278 | -0.0167 | 0.0018 |
| H26 | -0.599 | -1.181 | -3.608 | 0.000 | -0.015 | 0.000 | 0.0001 | -0.0066 | 0.0023 | 0.0000 |
| H27 | -1.199 | -0.039 | -8.095 | 0.016 | -0.032 | -0.031 | -0.0017 | 0.0202 | 0.0213 | 0.0007 |
| H28 | -2.393 | 4.370 | -9.230 | -0.025 | -0.010 | -0.010 | -0.0006 | -0.0044 | 0.0092 | 0.0000 |
| H29 | -2.870 | 7.658 | -5.925 | 0.010 | 0.063 | -0.064 | 0.0037 | -0.0189 | 0.0067 | 0.0008 |
| H30 | -2.317 | 6.398 | -1.336 | -0.068 | -0.031 | 0.056 | 0.0060 | -0.0019 | -0.0073 | 0.0004 |
| H31 | 2.639 | 0.332 | -0.529 | -0.027 | 0.052 | 0.010 | 0.0154 | -0.0034 | -0.0229 | 0.0004 |
| H32 | 2.552 | 1.382 | 2.546 | 0.028 | -0.024 | -0.035 | 0.0023 | 0.0056 | 0.0038 | 0.0001 |

Sum of the work: 0.0163 hartree. Energy above the relaxed shape: 0.0166 hartree

C=COCNC(C)=O

| atom | x (bohr) | y (bohr) | z (bohr) | dx (bohr) | dy (bohr) | dz (bohr) | Fx (hartree/bohr) | Fy (hartree/bohr) | Fz (hartree/bohr) | work (hartree) |
| --- | --- | --- | --- | --- | --- | --- | --- | --- | --- | --- |
| C1 | 4.049 | 0.384 | 1.113 | -0.033 | 0.030 | -0.085 | 0.0018 | -0.0360 | 0.0509 | 0.0027 |
| C2 | 2.994 | -0.790 | 3.199 | -0.012 | -0.038 | 0.014 | 0.0071 | 0.0417 | -0.0536 | 0.0012 |
| O3 | 0.607 | -0.496 | 4.074 | 0.035 | 0.038 | 0.070 | -0.0187 | -0.0005 | -0.0079 | 0.0006 |
| C4 | -1.119 | 0.955 | 2.534 | -0.045 | -0.049 | -0.037 | 0.0241 | 0.0395 | 0.0259 | 0.0020 |
| N5 | -1.853 | -0.241 | 0.290 | 0.047 | -0.017 | -0.011 | -0.0093 | -0.0164 | 0.0072 | 0.0001 |
| C6 | -1.449 | 0.670 | -2.077 | -0.012 | -0.012 | -0.007 | 0.0168 | 0.0211 | -0.0054 | 0.0002 |
| C7 | -2.437 | -0.957 | -4.134 | -0.014 | 0.004 | 0.045 | -0.0030 | -0.0021 | -0.0137 | 0.0003 |
| O8 | -0.349 | 2.677 | -2.526 | 0.012 | -0.002 | -0.080 | -0.0126 | -0.0196 | 0.0108 | 0.0005 |
| H9 | 3.019 | 1.651 | -0.045 | -0.088 | 0.053 | 0.046 | -0.0038 | 0.0080 | -0.0111 | -0.0001 |
| H10 | 6.064 | -0.015 | 0.811 | 0.005 | 0.005 | -0.060 | -0.0134 | 0.0043 | -0.0022 | 0.0000 |
| H11 | 4.025 | -1.986 | 4.394 | -0.012 | 0.015 | -0.034 | 0.0131 | -0.0152 | 0.0131 | 0.0004 |
| H12 | -2.712 | 1.389 | 3.803 | -0.046 | 0.047 | -0.020 | 0.0057 | -0.0092 | -0.0054 | 0.0003 |
| H13 | -0.202 | 2.820 | 2.084 | -0.006 | 0.038 | 0.052 | -0.0093 | -0.0186 | -0.0010 | 0.0004 |
| H14 | -2.776 | -1.901 | 0.565 | -0.009 | 0.003 | 0.090 | 0.0036 | 0.0069 | -0.0099 | 0.0005 |
| H15 | -4.465 | -0.703 | -4.324 | -0.001 | 0.031 | 0.003 | -0.0025 | 0.0003 | 0.0004 | 0.0000 |
| H16 | -2.062 | -2.947 | -3.847 | -0.046 | 0.002 | -0.009 | 0.0009 | -0.0036 | 0.0031 | 0.0000 |
| H17 | -1.547 | -0.351 | -5.877 | 0.011 | 0.012 | 0.061 | -0.0006 | -0.0004 | -0.0013 | 0.0000 |

Sum of the work: 0.0091 hartree. Energy above the relaxed shape: 0.0092 hartree